Reaction thermochemistry, calculated (gas phase, 298.15 K, from a machine-learned potential, ±2 kJ/mol)

reaction	ΔH (kJ/mol)
N#CCPCCl + methane, C = acetonitrile, CC#N + CPCCl	0
C#CCC(N)CCN + methane, C = C#CCC(N)CC + methylamine, CN	19
NC(=O)C1CNC(=O)C1 + chlorine, ClCl = NC(=O)C1CNC(=O)C1Cl + hydrogen chloride, Cl	-116
NC1COC(S)C1 + chlorine, ClCl = NC1CC(S)OC1Cl + hydrogen chloride, Cl	-143
CC(=NO)C(C)(C)C + hydrogen, [H][H] = CC(NO)C(C)(C)C	-43
NCc1cnco1 + methane, C = methylamine, CN + Cc1cnco1	14
O=CC1CCCCC1S + methane, C = formaldehyde, C=O + CC1CCCCC1S	40
CCC(=NCCl)OC + chlorine, ClCl = CCC(=NC(Cl)Cl)OC + hydrogen chloride, Cl	-116
CCN1CCN(F)CC1 + chlorine, ClCl = CCN1CCN(F)C(Cl)C1 + hydrogen chloride, Cl	-121
SC=Cc1ccncc1 + hydrogen, [H][H] = SCCc1ccncc1	-111
C#CC(F)Cl + chlorine, ClCl = C#CC(F)(Cl)Cl + hydrogen chloride, Cl	-102
CCc1cnno1 + nitric acid, O[N+](=O)[O-] = CCc1onnc1[N+](=O)[O-] + water, O	-95